Computed conformers of CN(C)C/C=C/COS(C)(=O)=O (gas phase, atoms numbered as in the SMILES, hydrogens last, machine-learned potential, ±0.4 kJ/mol):

{"conformer": "1", "shape": "C1-N2-C4-C5 -176°; N2-C4-C5-C6 94°; C5-C6-C7-O8 110°; C6-C7-O8-S9 -73°; C7-O8-S9-C10 95°", "energy_above_the_lowest_kj_per_mol": 0.00}
{"conformer": "2", "shape": "C1-N2-C4-C5 68°; N2-C4-C5-C6 -126°; C5-C6-C7-O8 -119°; C6-C7-O8-S9 -175°; C7-O8-S9-C10 -177°", "energy_above_the_lowest_kj_per_mol": 3.81}
{"conformer": "3", "shape": "C1-N2-C4-C5 -166°; N2-C4-C5-C6 -125°; C5-C6-C7-O8 -124°; C6-C7-O8-S9 107°; C7-O8-S9-C10 -82°", "energy_above_the_lowest_kj_per_mol": 4.13}
{"conformer": "4", "shape": "C1-N2-C4-C5 69°; N2-C4-C5-C6 -125°; C5-C6-C7-O8 119°; C6-C7-O8-S9 176°; C7-O8-S9-C10 180°", "energy_above_the_lowest_kj_per_mol": 4.42}
{"conformer": "5", "shape": "C1-N2-C4-C5 -170°; N2-C4-C5-C6 -124°; C5-C6-C7-O8 1°; C6-C7-O8-S9 -179°; C7-O8-S9-C10 -179°", "energy_above_the_lowest_kj_per_mol": 6.30}